Enthalpies of isomers (computed, isolated molecules, 298.15 K)

**C12H24Si2 (±1 kJ/mol)**

isomer: relative enthalpy (kJ/mol)
C[Si](C)(C)\C=C/C=C/C=C\[Si](C)(C)C: 14.3
C[Si](C)(C)\C=C/C=C/C=C/[Si](C)(C)C: 7.1
C[Si](C)(C)/C=C/C=C\C=C\[Si](C)(C)C: 6.1
C[Si](C)(C)/C=C/C=C/C=C/[Si](C)(C)C: 0.0

**C9H20OSi2 (±0.9 kJ/mol)**

C=C[C@H]([SiH3])OC/C=C\[Si](C)(C)C: 5.4
C=C[C@H]([SiH3])OC/C=C/[Si](C)(C)C: 0.0

**C10H15F3N4 (±1.1 kJ/mol)**

C[C@]1(CC(F)(F)F)CN[C@@H](Cc2cn[nH]n2)C1: 1.8
C[C@]1(CC(F)(F)F)CN[C@H](Cc2cn[nH]n2)C1: 0.0

**C6H10F3NO (±0.9 kJ/mol)**

NC[C@H]1C[C@@H](C(F)(F)F)CO1: 1.1
NC[C@H]1C[C@H](C(F)(F)F)CO1: 0.0

**C12H20N2O4S2 (±1.3 kJ/mol)**

CC(C)[C@H]1CCS[C@@H](NS(=O)(=O)c2ocnc2O)CC1: 5.4
CC(C)[C@H]1CCS[C@H](NS(=O)(=O)c2ocnc2O)CC1: 0.0

**C6H12BNO5 (±2 kJ/mol)**

OC[C@H]1[C@H]2OCN[C@H]2O[C@@H]1B(O)O: 100.7
COC(=O)C/C(=N\CB(O)O)OC: 59.8
CO/C(COC(C)=O)=N/CB(O)O: 51.4
COC(=O)C/N=C(\CB(O)O)OC: 44.8
CO/C(CCC(=O)O)=N/CB(O)O: 9.3
CO/C(CB(O)O)=N\CCC(=O)O: 0.0

**C13H9N5O3 (±1.3 kJ/mol)**

O=C(c1nc2ncncc2[nH]1)c1ccc(/N=C\[C@H]2CO2)o1: 11.9
O=C(c1nc2ncncc2[nH]1)c1ccc(/N=C/[C@H]2CO2)o1: 0.0

**C11H6FN (±2 kJ/mol)**

C#Cc1cc(F)cc2cccnc12: 161.9
C#Cc1ccc2ccc(F)nc2c1: 128.6
N#Cc1ccc2cccc(F)c2c1: 0.0